**Bond strengths of C=CCCCC=C, calculated (isolated molecules, 298.15 K, from a machine-learned potential, ±1.8 kJ/mol)**

bond,radicals formed,bond dissociation enthalpy (kJ/mol)
C-C,[CH2]C=C (allyl radical) + [CH2]CC=C,314.3
C-H,C=C[CH]CCC=C + [H] (hydrogen atom),359.5
C-H,C=CC[CH]CC=C + [H] (hydrogen atom),416.4
C-C,[CH]=C (vinyl radical) + [CH2]CCC=C,421.1
C-H,C=[C]CCCC=C + [H] (hydrogen atom),449.9
C-H,[CH]=CCCCC=C + [H] (hydrogen atom),465.5